# Geometry, calculated (gas phase, Å, at the energy minimum)

22
C8H9BO4
O -1.70 1.41 2.07
H 1.64 0.78 -3.73
O 0.61 1.55 2.50
H -1.85 -3.17 1.06
C -0.06 0.71 -2.42
C 1.68 -0.33 -0.52
O -1.03 -2.68 1.16
H 3.19 -0.15 -2.04
C 1.28 0.52 -2.74
H 0.66 -1.02 1.72
H -2.35 0.80 1.69
H 0.35 2.38 2.90
C 0.34 -0.14 -0.19
C -0.14 -0.48 1.22
C -1.34 -1.38 1.12
C -0.53 0.38 -1.15
H -0.75 1.11 -3.15
C 2.15 0.00 -1.79
H 2.36 -0.73 0.21
B -0.45 0.89 1.97
O -2.49 -1.00 1.00
H -1.57 0.53 -0.90

Structure: O=C(O)[C@H](B(O)O)c1ccccc1